# Calculated bond lengths and angles of C[Si](C)(C)CO[C@@H]1C[C@@H]1OC(=O)C1CCC1 (gas phase, atoms numbered as in the SMILES, hydrogens last)

| bond | length (Å) |
| --- | --- |
| C1-Si2 | 1.865 |
| Si2-C3 | 1.868 |
| Si2-C4 | 1.866 |
| Si2-C5 | 1.884 |
| C5-O6 | 1.436 |
| O6-C7 | 1.385 |
| C7-C8 | 1.495 |
| C8-C9 | 1.497 |
| C9-O10 | 1.409 |
| O10-C11 | 1.349 |
| C11=O12 | 1.206 |
| C11-C13 | 1.499 |
| C13-C14 | 1.559 |
| C14-C15 | 1.544 |
| C15-C16 | 1.545 |
| C9-C7 | 1.505 |
| C16-C13 | 1.542 |
| C1-H17 | 1.090 |
| C1-H18 | 1.091 |
| C1-H19 | 1.091 |
| C3-H20 | 1.091 |
| C3-H21 | 1.091 |
| C3-H22 | 1.091 |
| C4-H23 | 1.091 |
| C4-H24 | 1.091 |
| C4-H25 | 1.091 |
| C5-H26 | 1.095 |
| C5-H27 | 1.098 |
| C7-H28 | 1.085 |
| C8-H29 | 1.080 |
| C8-H30 | 1.079 |
| C9-H31 | 1.080 |
| C13-H32 | 1.087 |
| C14-H33 | 1.088 |
| C14-H34 | 1.088 |
| C15-H35 | 1.087 |
| C15-H36 | 1.087 |
| C16-H37 | 1.087 |
| C16-H38 | 1.088 |

| angle | value (degrees) |
| --- | --- |
| C1-Si2-C3 | 110.9 |
| C1-Si2-C4 | 110.3 |
| C1-Si2-C5 | 109.0 |
| C3-Si2-C4 | 110.6 |
| C3-Si2-C5 | 107.7 |
| C4-Si2-C5 | 108.2 |
| Si2-C5-O6 | 108.1 |
| C5-O6-C7 | 111.9 |
| O6-C7-C8 | 116.7 |
| O6-C7-C9 | 119.1 |
| C8-C7-C9 | 59.9 |
| C7-C8-C9 | 60.4 |
| C8-C9-O10 | 113.8 |
| C8-C9-C7 | 59.7 |